Proton affinities (calculated, gas phase, 298.15 K, from a machine-learned potential, ±0.5 kcal/mol)

CC1CCCCCC1O:

ion formed: atom | proton affinity (kcal/mol)
- CC1CCCCCC1[OH2+]: O | 195.3

NS(=O)(=O)C1C(Cl)CCCC1B(O)O:

- NS(=O)(=[OH+])C1C(Cl)CCCC1B(O)O: O | 200.4

COP(=O)(C=CCC(N)=O)OC:

- COP(=O)(C=CCC(N)=[OH+])OC: O | 219.0

C1CNC2CSCC2C1:

- C1C[NH2+]C2CSCC2C1: N | 228.8
- C1CNC2C[SH+]CC2C1: S | 205.1

CCC(O)C(=O)OC:

- CCC(O)C(=[OH+])OC: O | 202.1
- CCC(O)C(=O)[OH+]C: O | 183.3